**Reaction enthalpies from bond strengths, calculated (isolated molecules, 298.15 K, bond dissociation enthalpies in kcal/mol, ±0.5 kcal/mol)**

CC(CC#N)C(C)(C)C + hydrogen chloride, Cl → CC(CCl)C(C)(C)C + hydrogen cyanide, C#N; broken C-C in CC(CC#N)C(C)(C)C 121.2, Cl-H in hydrogen chloride, Cl 103.0; formed C-Cl in CC(CCl)C(C)(C)C 84.3, C-H in hydrogen cyanide, C#N 126.3; ΔH 224.2 - 210.6 = 13.6 kcal/mol